## Calculated conformers (gas phase, atoms numbered as in the SMILES, hydrogens last, from a machine-learned potential, ±0.1 kcal/mol)

### COc1ccoc1C(=O)O

{"conformer": "1", "shape": "C1-O2-C3-C4 0°; O6-C7-C8-O9 0°; C7-C8-O10-H16 180°", "delta_e_kcal_per_mol": 0.00}
{"conformer": "2", "shape": "C1-O2-C3-C4 -1°; O6-C7-C8-O9 180°; C7-C8-O10-H16 -180°", "delta_e_kcal_per_mol": 0.16}
{"conformer": "3", "shape": "C1-O2-C3-C4 -152°; O6-C7-C8-O9 -169°; C7-C8-O10-H16 -178°", "delta_e_kcal_per_mol": 0.18}
{"conformer": "4", "shape": "C1-O2-C3-C4 2°; O6-C7-C8-O9 1°; C7-C8-O10-H16 0°", "delta_e_kcal_per_mol": 0.32}

### O=C(NF)NC1CCC1

{"conformer": "1", "shape": "O1-C2-N3-F4 4°; O1-C2-N5-C6 2°; C2-N5-C6-C7 -56°", "delta_e_kcal_per_mol": 0.00}
{"conformer": "2", "shape": "O1-C2-N3-F4 8°; O1-C2-N5-C6 7°; C2-N5-C6-C7 -76°", "delta_e_kcal_per_mol": 0.08}
{"conformer": "3", "shape": "O1-C2-N3-F4 13°; O1-C2-N5-C6 177°; C2-N5-C6-C7 -173°", "delta_e_kcal_per_mol": 0.81}
{"conformer": "4", "shape": "O1-C2-N3-F4 -7°; O1-C2-N5-C6 -7°; C2-N5-C6-C7 78°", "delta_e_kcal_per_mol": 0.97}
{"conformer": "5", "shape": "O1-C2-N3-F4 -140°; O1-C2-N5-C6 -158°; C2-N5-C6-C7 -90°", "delta_e_kcal_per_mol": 1.35}

### CS[C@H]1CCC[C@@H]1c1ccccc1

{"conformer": "1", "shape": "C1-S2-C3-C4 180°; C6-C7-C8-C9 -67°", "delta_e_kcal_per_mol": 0.00}
{"conformer": "2", "shape": "C1-S2-C3-C4 178°; C6-C7-C8-C9 111°", "delta_e_kcal_per_mol": 0.05}
{"conformer": "3", "shape": "C1-S2-C3-C4 72°; C6-C7-C8-C9 -59°", "delta_e_kcal_per_mol": 0.12}
{"conformer": "4", "shape": "C1-S2-C3-C4 71°; C6-C7-C8-C9 -165°", "delta_e_kcal_per_mol": 0.55}
{"conformer": "5", "shape": "C1-S2-C3-C4 -58°; C6-C7-C8-C9 -56°", "delta_e_kcal_per_mol": 0.87}